Isomers, computed (gas phase, 298.15 K):

C14H13F3 (±0.03 eV)

isomer	relative enthalpy (eV)
CC(C)c1cc(C(F)(F)F)c2ccccc2c1	0.000
CC(C)c1ccc2cccc(C(F)(F)F)c2c1	0.000
CC(C)c1cccc2ccc(C(F)(F)F)cc12	0.009
C=CC/C=C/C=C/c1ccc(C(F)(F)F)cc1	1.909

C6H5F3N2S (±0.02 eV)

isomer	relative enthalpy (eV)
CSc1nccc(C(F)(F)F)n1	0.000
CSc1ncc(C(F)(F)F)cn1	0.013
CSc1ccnc(C(F)(F)F)n1	0.014
CSc1cnc(C(F)(F)F)cn1	0.215
CSc1cnc(C(F)(F)F)nc1	0.261
FC(F)(F)[C@H]1Cc2cn[nH]c2S1	0.605
CSc1ccc(C(F)(F)F)nn1	1.018
CSc1cc(C(F)F)c(F)nn1	1.433

C7H13OPS (±0.02 eV)

isomer	relative enthalpy (eV)
CS[C@H](C=O)/C=C\P(C)C	0.000
C=CO[C@H](S)/C=C/P(C)C	0.658
CP(C)/C=C/C=C/[S@](C)=O	0.811

C3H5N3 (±0.007 eV)

isomer	relative enthalpy (eV)
C/N=N/CC#N	0.000
C/N=N\CC#N	0.398

C9H16F3N (±0.01 eV)

isomer	relative enthalpy (eV)
CN(/C=C/C(F)(F)F)CC(C)(C)C	0.000
CN(/C=C\C(F)(F)F)CC(C)(C)C	0.211

C11H12N4 (±0.03 eV)

isomer	relative enthalpy (eV)
CC[C@H]1CNc2nc3cccnc3nc21	0.000
c1cnc2c3c(nnc2n1)CCCCC3	1.253
c1ccc(CCCc2cncnn2)nc1	1.467
Cc1ccccc1N(C)c1ccnnn1	2.116
C=CCN(C)c1nncc2ncccc12	2.143

C7H16NOP (±0.009 eV)

isomer	relative enthalpy (eV)
CN(/C=C/P(C)C)CCO	0.000
CN(/C=C\P(C)C)CCO	0.170

C11H11ClO (±0.02 eV)

isomer	relative enthalpy (eV)
O=C(/C=C/c1ccccc1)CCCl	0.000
CCC(=C=O)Cc1ccc(Cl)cc1	0.419
O/C=C\[C@H]1C[C@@H]1c1ccc(Cl)cc1	0.995
C=C(C)[C@H]1O[C@@H]1c1ccc(Cl)cc1	1.106
COCC1=C[C@H]1c1ccc(Cl)cc1	2.575